A distorted molecule: calculated forces (kcal/mol/Å, ±0.2) and positions (Å); atoms in the order of the SMILES, hydrogens last

# CC(=O)C[C@@H](O)CC=O

Energy above the relaxed shape: 33.0 kcal/mol

atom Fx Fy Fz x y z
C1 -19.4 -28.3 -24.3 -1.952 -1.191 -1.907
C2 34.6 82.2 95.7 -1.616 -0.236 -0.885
O3 12.2 -52.9 -36.4 -2.300 0.747 -0.500
C4 -19.1 -61.9 -16.9 -0.239 -0.396 -0.111
C5 44.6 56.9 -131.3 0.157 0.727 0.806
O6 -19.4 -0.2 89.4 -0.741 1.073 1.708
C7 28.4 -36.9 26.1 1.522 0.492 1.390
C8 -65.4 31.9 140.0 2.804 0.357 0.394
O9 15.6 6.0 -112.1 2.625 0.617 -0.715
H10 -1.9 -3.8 -6.5 -2.965 -0.963 -2.224
H11 -6.1 -3.8 12.9 -1.265 -1.119 -2.772
H12 4.6 17.6 -10.3 -1.936 -2.222 -1.477
H13 -1.5 23.6 -26.4 -0.301 -1.344 0.550
H14 -9.3 5.0 21.7 0.520 -0.597 -0.915
H15 9.0 -37.7 29.7 0.233 1.659 0.040
H16 -20.8 2.8 -18.7 -1.591 1.163 1.318
H17 0.7 14.9 -7.7 1.485 -0.469 1.977
H18 8.7 -3.3 -10.3 1.685 1.260 2.166
H19 4.7 -12.2 -14.6 3.749 0.304 0.973

Bond to hydrogen, length, relaxed length, force on H away from its neighbour:
C1–H10 1.086 1.085 2.9
C1–H11 1.107 1.090 -14.1
C1–H12 1.117 1.090 -20.1
C4–H13 1.157 1.095 -34.3
C4–H14 1.124 1.091 -22.7
C5–H15 1.209 1.095 -47.3
O6–H16 0.940 0.964 26.8
C7–H17 1.127 1.094 -16.7
C7–H18 1.104 1.094 -8.3
C8–H19 1.110 1.105 -3.0